## Conformers (computed, gas phase, atoms numbered as in the SMILES, hydrogens last, ±0.4 kJ/mol)

### CC(C)[C@H]1NCCC[C@]1(CCCc1csnn1)C(N)=O

conformer: shape, energy above the lowest (kJ/mol)
1: C1-C2-C4-N5 55°; C8-C9-C10-C11 -173°; C9-C10-C11-C12 -176°; C10-C11-C12-C13 62°; C11-C12-C13-C14 -122°; C2 on C4 axial; C10 on C9 equatorial; C18 on C9 axial; hydrogen bond N19-H···N5 2.01 Å, 0.00
2: C1-C2-C4-N5 100°; C8-C9-C10-C11 -162°; C9-C10-C11-C12 153°; C10-C11-C12-C13 -80°; C11-C12-C13-C14 -104°; C2 on C4 equatorial; C10 on C9 axial; C18 on C9 equatorial, 13.14
3: C1-C2-C4-N5 -63°; C8-C9-C10-C11 -172°; C9-C10-C11-C12 158°; C10-C11-C12-C13 -79°; C11-C12-C13-C14 -110°; C2 on C4 axial; C10 on C9 equatorial; C18 on C9 axial, 13.88
4: C1-C2-C4-N5 -177°; C8-C9-C10-C11 -42°; C9-C10-C11-C12 -167°; C10-C11-C12-C13 72°; C11-C12-C13-C14 -100°; C2 on C4 equatorial; C10 on C9 axial; C18 on C9 equatorial, 14.25

### CC(C)[C@H]1NCCC[C@@]1(CCCc1csnn1)C(N)=O

1: C1-C2-C4-N5 103°; C8-C9-C10-C11 172°; C9-C10-C11-C12 -169°; C10-C11-C12-C13 65°; C11-C12-C13-C14 -164°; C2 on C4 equatorial; C10 on C9 equatorial; C18 on C9 axial; hydrogen bond N5-H···O20 2.27 Å; hydrogen bond N19-H···N17 2.11 Å, 0.00
2: C1-C2-C4-N5 -77°; C8-C9-C10-C11 44°; C9-C10-C11-C12 173°; C10-C11-C12-C13 -62°; C11-C12-C13-C14 158°; C2 on C4 equatorial; C10 on C9 equatorial; C18 on C9 axial; hydrogen bond N5-H···O20 2.15 Å; hydrogen bond N19-H···N17 2.11 Å, 1.98
3: C1-C2-C4-N5 48°; C8-C9-C10-C11 59°; C9-C10-C11-C12 -176°; C10-C11-C12-C13 66°; C11-C12-C13-C14 -110°; C2 on C4 axial; C10 on C9 axial; C18 on C9 equatorial, 12.07
4: C1-C2-C4-N5 63°; C8-C9-C10-C11 38°; C9-C10-C11-C12 59°; C10-C11-C12-C13 178°; C11-C12-C13-C14 -115°; hydrogen bond N19-H···N5 2.22 Å, 15.46
5: C1-C2-C4-N5 126°; C8-C9-C10-C11 162°; C9-C10-C11-C12 -171°; C10-C11-C12-C13 -177°; C11-C12-C13-C14 -106°; C2 on C4 equatorial; C10 on C9 equatorial; C18 on C9 axial; hydrogen bond N5-H···O20 2.27 Å, 15.64